Conformers (computed, gas phase, atoms numbered as in the SMILES, hydrogens last, ±0.004 eV):

F/C=C/C[SiH3]

conformer: shape, energy above the lowest (eV)
1: C2-C3-C4-Si5 -112°, 0.000
2: C2-C3-C4-Si5 -1°, 0.051

12
F/C=C/C[SiH3] conformer 1, 0.000 eV
F -1.76 -2.64 0.40
C -1.24 -1.44 0.71
C -0.07 -1.04 0.26
C 0.52 0.30 0.55
Si 0.61 1.38 -0.98
H -1.90 -0.86 1.36
H 0.48 -1.72 -0.39
H 1.53 0.20 0.96
H -0.08 0.82 1.31
H 1.37 0.68 -2.03
H 1.29 2.66 -0.67
H -0.75 1.66 -1.48

12
F/C=C/C[SiH3] conformer 2, 0.051 eV
F 0.52 -2.56 -1.62
C 0.42 -1.39 -0.96
C -0.63 -1.10 -0.21
C -0.81 0.18 0.55
Si 0.56 1.45 0.44
H 1.28 -0.76 -1.13
H -1.42 -1.85 -0.15
H -0.96 -0.05 1.61
H -1.74 0.67 0.22
H 1.83 0.90 0.95
H 0.18 2.62 1.26
H 0.77 1.89 -0.95

F/C=C\C[SiH3]

1: C2-C3-C4-Si5 -102°, 0.000
2: C2-C3-C4-Si5 -1°, 0.084

12
F/C=C\C[SiH3] conformer 1, 0.000 eV
F 1.99 -1.28 0.86
C 1.85 0.05 0.80
C 0.65 0.61 0.67
C -0.64 -0.13 0.54
Si -1.22 -0.17 -1.24
H 2.79 0.57 0.87
H 0.64 1.69 0.62
H -0.52 -1.16 0.89
H -1.41 0.34 1.15
H -0.24 -0.89 -2.07
H -1.35 1.21 -1.75
H -2.54 -0.84 -1.34

12
F/C=C\C[SiH3] conformer 2, 0.084 eV
F -1.65 0.34 1.12
C -0.66 1.25 1.19
C 0.46 1.14 0.49
C 0.84 0.04 -0.45
Si -0.32 -1.41 -0.74
H -0.90 2.06 1.87
H 1.17 1.94 0.64
H 1.80 -0.38 -0.13
H 1.05 0.48 -1.43
H -0.56 -2.18 0.49
H -1.60 -0.99 -1.34
H 0.38 -2.30 -1.70

Fc1ccc(/C=C/C[SiH3])cc1

1: C4-C5-C6-C7 -18°; C6-C7-C8-Si9 -105°, 0.000
2: C4-C5-C6-C7 169°; C6-C7-C8-Si9 107°, 0.002
3: C4-C5-C6-C7 18°; C6-C7-C8-Si9 -100°, 0.005
4: C4-C5-C6-C7 -166°; C6-C7-C8-Si9 0°, 0.066

NC/C=C/C[SiH3]

1: H7-N1-C2-C3 66°; N1-C2-C3-C4 -123°; C3-C4-C5-Si6 107°, 0.000
2: H7-N1-C2-C3 64°; N1-C2-C3-C4 -122°; C3-C4-C5-Si6 -108°, 0.001
3: H7-N1-C2-C3 52°; N1-C2-C3-C4 -116°; C3-C4-C5-Si6 -108°, 0.004
4: H7-N1-C2-C3 -63°; N1-C2-C3-C4 -118°; C3-C4-C5-Si6 108°, 0.005
5: H7-N1-C2-C3 -59°; N1-C2-C3-C4 1°; C3-C4-C5-Si6 107°, 0.011

17
NC/C=C/C[SiH3] conformer 1, 0.000 eV
N -2.67 1.56 -0.84
C -1.63 1.37 0.18
C -0.49 0.61 -0.41
C -0.03 -0.54 0.09
C 1.14 -1.30 -0.44
Si 2.62 -1.16 0.69
H -3.07 0.67 -1.10
H -3.42 2.13 -0.47
H -1.98 0.85 1.08
H -1.29 2.36 0.49
H -0.03 1.04 -1.30
H -0.51 -0.95 0.98
H 1.42 -0.94 -1.43
H 0.89 -2.36 -0.55
H 3.73 -2.01 0.22
H 2.25 -1.58 2.06
H 3.08 0.25 0.74

17
NC/C=C/C[SiH3] conformer 2, 0.001 eV
N -2.00 1.99 0.77
C -1.30 0.96 1.53
C -0.00 0.64 0.85
C 0.33 -0.58 0.44
C 1.60 -0.93 -0.28
Si 1.26 -1.30 -2.09
H -2.25 1.64 -0.15
H -2.87 2.24 1.23
H -1.87 0.04 1.66
H -1.10 1.37 2.52
H 0.67 1.47 0.69
H -0.37 -1.40 0.60
H 2.07 -1.81 0.17
H 2.32 -0.11 -0.22
H 2.49 -1.76 -2.77
H 0.76 -0.10 -2.77
H 0.24 -2.37 -2.19

17
NC/C=C/C[SiH3] conformer 3, 0.004 eV
N -1.59 2.45 -0.71
C -1.62 1.53 0.43
C -0.34 0.79 0.67
C -0.22 -0.54 0.57
C 1.05 -1.31 0.73
Si 1.66 -1.97 -0.91
H -1.26 1.96 -1.53
H -0.94 3.19 -0.54
H -2.43 0.81 0.26
H -1.89 2.11 1.31
H 0.53 1.38 0.92
H -1.11 -1.12 0.32
H 0.91 -2.15 1.41
H 1.83 -0.67 1.17
H 0.59 -2.78 -1.54
H 2.85 -2.82 -0.73
H 2.00 -0.85 -1.81

17
NC/C=C/C[SiH3] conformer 4, 0.005 eV
N -0.17 -1.45 -2.95
C 0.65 -1.09 -1.79
C -0.12 -0.67 -0.58
C -0.05 0.54 -0.03
C -0.79 0.98 1.20
Si 0.36 1.16 2.67
H -0.73 -2.26 -2.74
H -0.81 -0.70 -3.15
H 1.32 -0.27 -2.09
H 1.29 -1.94 -1.56
H -0.79 -1.41 -0.15
H 0.63 1.27 -0.47
H -1.57 0.27 1.44
H -1.27 1.95 1.03
H -0.35 1.72 3.83
H 1.48 2.06 2.32
H 0.91 -0.16 3.03

NC/C=C\C[SiH3]

1: H7-N1-C2-C3 57°; N1-C2-C3-C4 -112°; C3-C4-C5-Si6 90°, 0.000
2: H7-N1-C2-C3 -65°; N1-C2-C3-C4 126°; C3-C4-C5-Si6 -86°, 0.003
3: H7-N1-C2-C3 -64°; N1-C2-C3-C4 128°; C3-C4-C5-Si6 94°, 0.005
4: H7-N1-C2-C3 54°; N1-C2-C3-C4 63°; C3-C4-C5-Si6 -108°, 0.029
5: H7-N1-C2-C3 -169°; N1-C2-C3-C4 -107°; C3-C4-C5-Si6 -92°, 0.055

17
NC/C=C\C[SiH3] conformer 1, 0.000 eV
N 0.17 -2.02 1.48
C 1.10 -0.99 0.99
C 0.64 0.42 1.22
C 0.28 1.29 0.27
C 0.26 1.06 -1.21
Si -1.42 0.40 -1.73
H -0.73 -1.88 1.04
H 0.03 -1.91 2.47
H 2.06 -1.15 1.50
H 1.27 -1.18 -0.07
H 0.57 0.73 2.26
H -0.09 2.26 0.60
H 1.02 0.34 -1.52
H 0.46 1.99 -1.74
H -2.48 1.32 -1.28
H -1.51 0.25 -3.20
H -1.64 -0.92 -1.10

17
NC/C=C\C[SiH3] conformer 2, 0.003 eV
N -1.85 -0.52 -1.70
C -1.67 -0.33 -0.26
C -0.63 -1.28 0.23
C 0.47 -0.96 0.92
C 0.91 0.42 1.32
Si 1.91 1.19 -0.07
H -1.00 -0.26 -2.19
H -2.58 0.09 -2.05
H -2.62 -0.55 0.22
H -1.41 0.70 0.01
H -0.80 -2.32 -0.02
H 1.15 -1.77 1.18
H 1.54 0.37 2.22
H 0.07 1.07 1.56
H 1.03 1.36 -1.25
H 3.02 0.29 -0.44
H 2.46 2.50 0.31

17
NC/C=C\C[SiH3] conformer 3, 0.005 eV
N 1.78 1.21 2.01
C 0.65 0.45 1.47
C -0.02 1.24 0.39
C -0.29 0.83 -0.85
C -0.05 -0.54 -1.42
Si -1.58 -1.61 -1.25
H 2.48 1.34 1.29
H 2.22 0.70 2.77
H -0.06 0.29 2.29
H 0.93 -0.54 1.10
H -0.27 2.26 0.67
H -0.79 1.53 -1.51
H 0.78 -1.04 -0.92
H 0.21 -0.46 -2.48
H -2.75 -0.91 -1.82
H -1.84 -1.86 0.19
H -1.40 -2.90 -1.94

17
NC/C=C\C[SiH3] conformer 4, 0.029 eV
N -1.36 0.82 -1.10
C -0.08 0.66 -1.80
C 1.07 0.80 -0.85
C 1.31 -0.02 0.17
C 0.46 -1.18 0.57
Si -0.48 -0.82 2.15
H -1.37 1.70 -0.60
H -2.12 0.87 -1.77
H -0.08 -0.34 -2.25
H 0.05 1.37 -2.63
H 1.76 1.63 -1.02
H 2.18 0.18 0.80
H 1.08 -2.06 0.75
H -0.26 -1.42 -0.20
H -1.33 0.37 2.01
H -1.32 -1.98 2.52
H 0.49 -0.58 3.25

Nc1ccc(/C=C/C[SiH3])cc1

1: H12-N1-C2-C3 27°; C4-C5-C6-C7 -3°; C6-C7-C8-Si9 106°, 0.000
2: H12-N1-C2-C3 -157°; C4-C5-C6-C7 14°; C6-C7-C8-Si9 105°, 0.000
3: H12-N1-C2-C3 27°; C4-C5-C6-C7 -4°; C6-C7-C8-Si9 -1°, 0.062